## Bond dissociation enthalpy by substituent (computed, isolated molecules, 298.15 K, ±0.4 kcal/mol)

substituent,molecule,product,bond dissociation enthalpy (kcal/mol)
acetamido,CCOC(=O)C(N)NC(C)=O,C[CH]OC(=O)C(N)NC(C)=O + [H],96.4
tert-butyl,CCOC(=O)C(N)C(C)(C)C,C[CH]OC(=O)C(N)C(C)(C)C + [H],97.7
methyl,CCOC(=O)C(C)N,C[CH]OC(=O)C(C)N + [H],97.8
ethyl,CCOC(=O)C(N)CC,C[CH]OC(=O)C(N)CC + [H],97.9
H,CCOC(=O)CN,C[CH]OC(=O)CN + [H],97.9
cyclopropyl,CCOC(=O)C(N)C1CC1,C[CH]OC(=O)C(N)C1CC1 + [H],98.0
dimethylamino,CCOC(=O)C(N)N(C)C,C[CH]OC(=O)C(N)N(C)C + [H],98.0
vinyl,C=CC(N)C(=O)OCC,C=CC(N)C(=O)O[CH]C + [H],98.0
benzyl,CCOC(=O)C(N)Cc1ccccc1,C[CH]OC(=O)C(N)Cc1ccccc1 + [H],98.0
aminomethyl,CCOC(=O)C(N)CN,C[CH]OC(=O)C(N)CN + [H],98.0
hydroxymethyl,CCOC(=O)C(N)CO,C[CH]OC(=O)C(N)CO + [H],98.0
methoxy,CCOC(=O)C(N)OC,C[CH]OC(=O)C(N)OC + [H],98.0
amino,CCOC(=O)C(N)N,C[CH]OC(=O)C(N)N + [H],98.1
methylthio,CCOC(=O)C(N)SC,C[CH]OC(=O)C(N)SC + [H],98.1
acetyl,CCOC(=O)C(N)C(C)=O,C[CH]OC(=O)C(N)C(C)=O + [H],98.1
phenyl,CCOC(=O)C(N)c1ccccc1,C[CH]OC(=O)C(N)c1ccccc1 + [H],98.1
isopropyl,CCOC(=O)C(N)C(C)C,C[CH]OC(=O)C(N)C(C)C + [H],98.2
mercapto,CCOC(=O)C(N)S,C[CH]OC(=O)C(N)S + [H],98.2
acetoxy,CCOC(=O)C(N)OC(C)=O,C[CH]OC(=O)C(N)OC(C)=O + [H],98.2
ethynyl,C#CC(N)C(=O)OCC,C#CC(N)C(=O)O[CH]C + [H],98.3
fluoro,CCOC(=O)C(N)F,C[CH]OC(=O)C(N)F + [H],98.3
hydroxy,CCOC(=O)C(N)O,C[CH]OC(=O)C(N)O + [H],98.3
carbamoyl,CCOC(=O)C(N)C(N)=O,C[CH]OC(=O)C(N)C(N)=O + [H],98.3
methoxycarbonyl,CCOC(=O)C(N)C(=O)OC,C[CH]OC(=O)C(N)C(=O)OC + [H],98.4
chloro,CCOC(=O)C(N)Cl,C[CH]OC(=O)C(N)Cl + [H],98.4
formyl,CCOC(=O)C(N)C=O,C[CH]OC(=O)C(N)C=O + [H],98.4
trifluoromethyl,CCOC(=O)C(N)C(F)(F)F,C[CH]OC(=O)C(N)C(F)(F)F + [H],98.4
bromo,CCOC(=O)C(N)Br,C[CH]OC(=O)C(N)Br + [H],98.4
methylsulfonyl,CCOC(=O)C(N)S(C)(=O)=O,C[CH]OC(=O)C(N)S(C)(=O)=O + [H],98.6
cyano,CCOC(=O)C(N)C#N,C[CH]OC(=O)C(N)C#N + [H],98.6
nitro,CCOC(=O)C(N)[N+](=O)[O-],C[CH]OC(=O)C(N)[N+](=O)[O-] + [H],98.6
carboxy,CCOC(=O)C(N)C(=O)O,C[CH]OC(=O)C(N)C(=O)O + [H],98.7